Computed bond lengths and angles (gas phase, atoms numbered as in the SMILES, hydrogens last)

**F[C@@H]1NCC[C@H]2CCC[C@H]21**

| bond | length (Å) |
| --- | --- |
| F1-C2 | 1.423 |
| C2-N3 | 1.412 |
| N3-C4 | 1.463 |
| C4-C5 | 1.517 |
| C5-C6 | 1.527 |
| C6-C7 | 1.527 |
| C7-C8 | 1.541 |
| C8-C9 | 1.548 |
| C9-C10 | 1.537 |
| C10-C2 | 1.513 |
| C10-C6 | 1.534 |

| angle | value (degrees) |
| --- | --- |
| F1-C2-N3 | 111.2 |
| F1-C2-C10 | 106.9 |
| N3-C2-C10 | 112.4 |
| C2-N3-C4 | 114.5 |
| N3-C4-C5 | 108.8 |
| C4-C5-C6 | 110.7 |
| C5-C6-C7 | 112.1 |
| C5-C6-C10 | 110.7 |
| C7-C6-C10 | 102.0 |
| C6-C7-C8 | 104.7 |
| C7-C8-C9 | 105.8 |
| C8-C9-C10 | 105.5 |
| C9-C10-C2 | 114.0 |
| C9-C10-C6 | 104.3 |

**CC(C)(C)[C@@H](C=O)/C=C/Cc1ccccc1**

| bond | length (Å) |
| --- | --- |
| C1-C2 | 1.530 |
| C2-C3 | 1.527 |
| C2-C4 | 1.526 |
| C2-C5 | 1.565 |
| C5-C6 | 1.514 |
| C6=O7 | 1.208 |
| C5-C8 | 1.498 |
| C8=C9 | 1.333 |
| C9-C10 | 1.499 |
| C10-C11 | 1.511 |
| C11:C12 | 1.392 |
| C12:C13 | 1.392 |
| C13:C14 | 1.389 |
| C14:C15 | 1.392 |
| C15:C16 | 1.389 |
| C16:C11 | 1.396 |

| angle | value (degrees) |
| --- | --- |
| C1-C2-C3 | 109.3 |
| C1-C2-C4 | 108.8 |
| C1-C2-C5 | 109.7 |
| C3-C2-C4 | 109.6 |
| C3-C2-C5 | 110.8 |
| C4-C2-C5 | 108.5 |
| C2-C5-C6 | 109.6 |
| C2-C5-C8 | 113.4 |
| C6-C5-C8 | 110.6 |
| C5-C6-O7 | 124.1 |
| C5-C8-C9 | 123.7 |
| C8-C9-C10 | 124.3 |
| C9-C10-C11 | 111.5 |
| C10-C11-C12 | 121.3 |

**C#Cc1ccc2ccc(O)nc2c1**

| bond | length (Å) |
| --- | --- |
| C1#C2 | 1.207 |
| C2-C3 | 1.431 |
| C3:C4 | 1.418 |
| C4:C5 | 1.370 |
| C5:C6 | 1.412 |
| C6:C7 | 1.419 |
| C7:C8 | 1.362 |
| C8:C9 | 1.421 |
| C9-O10 | 1.347 |
| C9:N11 | 1.301 |
| N11:C12 | 1.368 |
| C12:C13 | 1.409 |
| C13:C3 | 1.381 |
| C12:C6 | 1.414 |

| angle | value (degrees) |
| --- | --- |
| C1-C2-C3 | 179.6 |
| C2-C3-C4 | 119.6 |
| C2-C3-C13 | 120.3 |
| C4-C3-C13 | 120.1 |
| C3-C4-C5 | 120.1 |
| C4-C5-C6 | 120.7 |
| C5-C6-C7 | 122.9 |
| C5-C6-C12 | 119.4 |
| C7-C6-C12 | 117.7 |
| C6-C7-C8 | 119.7 |
| C7-C8-C9 | 117.7 |
| C8-C9-O10 | 116.5 |
| C8-C9-N11 | 125.2 |
| O10-C9-N11 | 118.4 |

**COC(CC(C)C)(OC)OC(C)=O**

| bond | length (Å) |
| --- | --- |
| C1-O2 | 1.424 |
| O2-C3 | 1.384 |
| C3-C4 | 1.521 |
| C4-C5 | 1.530 |
| C5-C6 | 1.526 |
| C5-C7 | 1.526 |
| C3-O8 | 1.394 |
| O8-C9 | 1.418 |
| C3-O10 | 1.429 |
| O10-C11 | 1.356 |
| C11-C12 | 1.500 |
| C11=O13 | 1.199 |

| angle | value (degrees) |
| --- | --- |
| C1-O2-C3 | 115.3 |
| O2-C3-C4 | 107.0 |
| O2-C3-O8 | 112.1 |
| O2-C3-O10 | 105.9 |
| C4-C3-O8 | 114.0 |
| C4-C3-O10 | 114.2 |
| O8-C3-O10 | 103.6 |
| C3-C4-C5 | 116.7 |
| C4-C5-C6 | 108.3 |
| C4-C5-C7 | 113.6 |
| C6-C5-C7 | 109.7 |
| C3-O8-C9 | 115.5 |
| C3-O10-C11 | 120.8 |
| O10-C11-C12 | 109.4 |

**C=CN1CC[C@@H](C(F)(F)F)C1**

| bond | length (Å) |
| --- | --- |
| C1=C2 | 1.341 |
| C2-N3 | 1.379 |
| N3-C4 | 1.453 |
| C4-C5 | 1.519 |
| C5-C6 | 1.535 |
| C6-C7 | 1.503 |
| C7-F8 | 1.340 |
| C7-F9 | 1.340 |
| C7-F10 | 1.338 |
| C6-C11 | 1.541 |
| C11-N3 | 1.451 |

| angle | value (degrees) |
| --- | --- |
| C1-C2-N3 | 126.1 |
| C2-N3-C4 | 119.7 |
| C2-N3-C11 | 119.0 |
| C4-N3-C11 | 109.4 |
| N3-C4-C5 | 101.9 |
| C4-C5-C6 | 102.4 |
| C5-C6-C7 | 112.9 |
| C5-C6-C11 | 105.3 |
| C7-C6-C11 | 112.6 |
| C6-C7-F8 | 111.4 |
| C6-C7-F9 | 111.4 |
| C6-C7-F10 | 112.5 |
| F8-C7-F9 | 107.2 |
| F8-C7-F10 | 107.0 |

**CCOc1cccc2c1C[C@@H](N(C)C)[C@@H](NO)C2**

| bond | length (Å) |
| --- | --- |
| C1-C2 | 1.508 |
| C2-O3 | 1.428 |
| O3-C4 | 1.379 |
| C4:C5 | 1.387 |
| C5:C6 | 1.390 |
| C6:C7 | 1.387 |
| C7:C8 | 1.396 |
| C8:C9 | 1.395 |
| C9-C10 | 1.505 |
| C10-C11 | 1.528 |
| C11-N12 | 1.469 |
| N12-C13 | 1.457 |
| N12-C14 | 1.457 |
| C11-C15 | 1.529 |
| C15-N16 | 1.460 |
| N16-O17 | 1.439 |
| C15-C18 | 1.518 |
| C9:C4 | 1.399 |
| C18-C8 | 1.505 |

| angle | value (degrees) |
| --- | --- |
| C1-C2-O3 | 107.9 |
| C2-O3-C4 | 112.7 |
| O3-C4-C5 | 119.5 |
| O3-C4-C9 | 118.8 |
| C5-C4-C9 | 121.7 |
| C4-C5-C6 | 119.3 |
| C5-C6-C7 | 119.7 |
| C6-C7-C8 | 120.9 |
| C7-C8-C9 | 119.8 |
| C7-C8-C18 | 119.8 |
| C9-C8-C18 | 120.3 |
| C8-C9-C10 | 122.6 |
| C8-C9-C4 | 118.5 |
| C10-C9-C4 | 118.8 |